Bond lengths and angles of C=CCC/N=C(\Cc1ccc(N)cc1)OC (calculated, gas phase, atoms numbered as in the SMILES, hydrogens last):

bond	length (Å)
C1=C2	1.333
C2-C3	1.495
C3-C4	1.529
C4-N5	1.448
N5=C6	1.266
C6-C7	1.509
C7-C8	1.510
C8:C9	1.393
C9:C10	1.389
C10:C11	1.395
C11-N12	1.399
C11:C13	1.396
C13:C14	1.388
C6-O15	1.352
O15-C16	1.424
C14:C8	1.394

angle	value (degrees)
C1-C2-C3	124.4
C2-C3-C4	112.3
C3-C4-N5	109.9
C4-N5-C6	121.9
N5-C6-C7	130.7
N5-C6-O15	120.1
C7-C6-O15	109.2
C6-C7-C8	111.4
C7-C8-C9	120.8
C7-C8-C14	121.1
C9-C8-C14	118.0
C8-C9-C10	121.2
C9-C10-C11	120.4
C10-C11-N12	120.7